## Bond lengths and angles, calculated (gas phase, atoms numbered as in the SMILES, hydrogens last)

### C#CCC(OC)(OC)C(C)C

bond: length (Å)
C1#C2: 1.205
C2-C3: 1.459
C3-C4: 1.539
C4-O5: 1.419
O5-C6: 1.417
C4-O7: 1.403
O7-C8: 1.419
C4-C9: 1.535
C9-C10: 1.525
C9-C11: 1.524

angle: value (degrees)
C1-C2-C3: 177.6
C2-C3-C4: 115.5
C3-C4-O5: 101.8
C3-C4-O7: 112.8
C3-C4-C9: 114.9
O5-C4-O7: 110.7
O5-C4-C9: 111.4
O7-C4-C9: 105.3
C4-O5-C6: 115.6
C4-O7-C8: 115.4
C4-C9-C10: 113.5
C4-C9-C11: 112.1
C10-C9-C11: 110.6

### C#CCC(OC)(OC)OC(C)=O

bond: length (Å)
C1#C2: 1.204
C2-C3: 1.458
C3-C4: 1.532
C4-O5: 1.380
O5-C6: 1.425
C4-O7: 1.390
O7-C8: 1.420
C4-O9: 1.419
O9-C10: 1.358
C10-C11: 1.499
C10=O12: 1.199

angle: value (degrees)
C1-C2-C3: 179.1
C2-C3-C4: 112.3
C3-C4-O5: 106.2
C3-C4-O7: 113.4
C3-C4-O9: 113.2
O5-C4-O7: 112.5
O5-C4-O9: 106.7
O7-C4-O9: 104.7
C4-O5-C6: 115.2
C4-O7-C8: 114.8
C4-O9-C10: 120.0
O9-C10-C11: 109.6
O9-C10-O12: 124.8
C11-C10-O12: 125.6

### C#CCC(OC)(OC)[N+](=O)[O-]

bond: length (Å)
C1#C2: 1.204
C2-C3: 1.458
C3-C4: 1.526
C4-O5: 1.358
O5-C6: 1.425
C4-O7: 1.360
O7-C8: 1.432
C4-N9: 1.596
N9=O10: 1.219
N9-O11: 1.218

angle: value (degrees)
C1-C2-C3: 178.9
C2-C3-C4: 110.9
C3-C4-O5: 116.7
C3-C4-O7: 108.6
C3-C4-N9: 106.2
O5-C4-O7: 110.8
O5-C4-N9: 107.8
O7-C4-N9: 106.2
C4-O5-C6: 116.6
C4-O7-C8: 116.0
C4-N9-O10: 116.4
C4-N9-O11: 117.9
O10-N9-O11: 125.7

### C#CCC(OC)(OC)c1ccc(C(F)(F)F)cc1

bond: length (Å)
C1#C2: 1.205
C2-C3: 1.457
C3-C4: 1.538
C4-O5: 1.398
O5-C6: 1.419
C4-O7: 1.409
O7-C8: 1.421
C4-C9: 1.519
C9:C10: 1.394
C10:C11: 1.387
C11:C12: 1.391
C12-C13: 1.499
C13-F14: 1.343
C13-F15: 1.337
C13-F16: 1.338
C12:C17: 1.389
C17:C18: 1.391
C18:C9: 1.391

angle: value (degrees)
C1-C2-C3: 179.1
C2-C3-C4: 112.8
C3-C4-O5: 113.0
C3-C4-O7: 103.3
C3-C4-C9: 110.5
O5-C4-O7: 111.7
O5-C4-C9: 106.7
O7-C4-C9: 111.7
C4-O5-C6: 115.2
C4-O7-C8: 114.4
C4-C9-C10: 118.8
C4-C9-C18: 121.6
C10-C9-C18: 119.6
C9-C10-C11: 120.5

### C#CCC(OC)OC

bond: length (Å)
C1#C2: 1.205
C2-C3: 1.458
C3-C4: 1.526
C4-O5: 1.398
O5-C6: 1.418
C4-O7: 1.400
O7-C8: 1.417

angle: value (degrees)
C1-C2-C3: 179.3
C2-C3-C4: 112.6
C3-C4-O5: 114.4
C3-C4-O7: 105.2
O5-C4-O7: 112.5
C4-O5-C6: 114.8
C4-O7-C8: 112.7